Proton affinities, calculated (gas phase, 298.15 K, ±0.6 kcal/mol):

O=C(Cc1ccccc1)NCC1CC1

ion formed                 atom  proton affinity (kcal/mol)
[OH+]=C(Cc1ccccc1)NCC1CC1  O     221.4

O=C(Cc1ccccc1)NCCO

ion formed              atom  proton affinity (kcal/mol)
OCCNC(=[OH+])Cc1ccccc1  O     224.6

O=C(Cc1ccccc1)NCCc1ccccc1

ion formed                     atom  proton affinity (kcal/mol)
[OH+]=C(Cc1ccccc1)NCCc1ccccc1  O     221.0